Computed bonds broken and formed (isolated molecules, 298.15 K, bond dissociation enthalpies in kJ/mol, machine-learned potential, ±2 kJ/mol)

CC(C)CC=CCC(C)C + water (O) -> CC(C)CC=CCO + propane (CCC)
Broken: C-C in CC(C)CC=CCC(C)C 308, O-H in water (O) 496
Formed: C-O in CC(C)CC=CCO 332, C-H in propane (CCC) 412
ΔH = 804 - 744 = 60 kJ/mol